Bond dissociation enthalpies of CSCC(=O)Cc1ccc(N)cc1 (calculated, gas phase, 298.15 K, ±2 kJ/mol)

| bond | radicals formed | bond dissociation enthalpy (kJ/mol) |
| --- | --- | --- |
| C-H | CSCC(=O)Cc1c[c]c(N)cc1 + hydrogen atom ([H]) | 474 |
| C-H | CSCC(=O)Cc1[c]cc(N)cc1 + hydrogen atom ([H]) | 471 |
| C-N | CSCC(=O)Cc1cc[c]cc1 + amino radical ([NH2]) | 437 |
| C-C | [CH2]C(=O)CSC + Nc1cc[c]cc1 | 411 |
| C-H | [CH2]SCC(=O)Cc1ccc(N)cc1 + hydrogen atom ([H]) | 394 |
| N-H | CSCC(=O)Cc1ccc([NH])cc1 + hydrogen atom ([H]) | 379 |
| C-H | CS[CH]C(=O)Cc1ccc(N)cc1 + hydrogen atom ([H]) | 356 |
| C-H | CSCC(=O)[CH]c1ccc(N)cc1 + hydrogen atom ([H]) | 340 |
| C-C | [CH2]SC + Nc1ccc(C[C]=O)cc1 | 324 |
| C-S | methyl radical ([CH3]) + Nc1ccc(CC(=O)C[S])cc1 | 313 |
| C-C | CSC[C]=O + [CH2]c1ccc(N)cc1 | 302 |
| C-S | C[S] + [CH2]C(=O)Cc1ccc(N)cc1 | 285 |